## Reaction energies, calculated (gas phase, 298.15 K, ±5 kJ/mol)

reaction: reaction enthalpy (kJ/mol)
Cc1c(CO)ncnc1C(=O)Cc1nnc([N+](=O)[O-])n1C=O + chlorine, ClCl ⇌ Cc1c(C(=O)Cc2nnc([N+](=O)[O-])n2C=O)ncnc1C(O)Cl + hydrogen chloride, Cl: -134
Cc1c(CO)ncnc1C(=O)Cc1nnc([N+](=O)[O-])n1C=O + water, O ⇌ Cc1c(CO)ncnc1C(=O)Cc1nnc([N+](=O)[O-])n1C(O)O: -19
Cc1c(CO)ncnc1C(=O)Cc1nnc([N+](=O)[O-])n1C=O + methane, C ⇌ CCc1nnc([N+](=O)[O-])n1C=O + Cc1c(C=O)ncnc1CO: 40
Cc1c(CO)ncnc1C(=O)Cc1nnc([N+](=O)[O-])n1C=O + hydrogen, [H][H] ⇌ Cc1c(CO)ncnc1C(O)Cc1nnc([N+](=O)[O-])n1C=O: -66